# Tautomeric equilibria (calculated, isolated molecules, 298.15 K, ±0.02 eV)

| tautomer A | tautomer B | ΔH (A to B) (eV) | ΔG (A to B) (eV) |
| --- | --- | --- | --- |
| COCC(=O)CC(F)(F)F | COC=C(O)CC(F)(F)F | 0.234 | 0.229 |
| COCC(=O)CC(F)(F)F | COCC(O)=CC(F)(F)F | 0.328 | 0.335 |